## Computed geometry of CC(=O)CCNC(=O)[C@H](N)[S@](C)=O, C7H14N2O3S (isolated molecules, Å, at the energy minimum)

27
CC(=O)CCNC(=O)[C@H](N)[S@](C)=O C7H14N2O3S
H -0.8584 -1.5578 2.0778
H -1.2226 1.5572 -0.6712
O 1.6858 1.9447 0.4285
H 0.2588 -0.2712 1.4739
O 2.2926 -1.8136 0.4782
C 0.1751 -1.2370 1.9674
C 0.4696 0.9560 -1.8620
H -0.0982 0.8356 -2.7834
C -0.1356 -2.5159 -0.4349
N -1.3495 -3.1273 0.0281
H 0.4195 -3.1018 -1.1729
H -0.4467 2.8741 -1.5163
H -1.4088 -4.0993 -0.2298
H -2.1287 -2.6204 -0.3780
N 0.6310 -0.3507 -1.2508
C 0.5426 2.3157 0.2712
H -0.6242 4.0279 0.8322
H 1.4637 1.3206 -2.1062
S 1.0433 -2.4589 0.9804
C -0.1725 3.1529 1.2990
H 1.5137 -0.6161 -0.8207
C -0.2475 1.9505 -0.9649
O -1.5806 -0.8433 -1.3445
C -0.4297 -1.1431 -1.0473
H 0.5191 3.4568 2.0783
H -0.9843 2.5688 1.7354
H 0.6726 -1.2044 2.9327

Rotational constants (GHz): 1.003, 0.495, 0.424